# Bonds broken and formed (computed, isolated molecules, 298.15 K, bond dissociation enthalpies in kJ/mol, ±2 kJ/mol)

CC(=O)C(CF)CCN(C)C + bromine, BrBr -> CC(=O)C(Br)CF + CN(C)CCBr: ΔH -5.2 kJ/mol
  broken: C-C in CC(=O)C(CF)CCN(C)C 354.0, Br-Br in bromine, BrBr 192.5
  formed: C-Br in CC(=O)C(Br)CF 257.3, C-Br in CN(C)CCBr 294.4

COC(=O)c1ccc2ccc(Cl)cc2n1 + hydrogen, [H][H] -> O=C(O)c1ccc2ccc(Cl)cc2n1 + methane, C: ΔH -107.3 kJ/mol
  broken: O-C in COC(=O)c1ccc2ccc(Cl)cc2n1 367.8, H-H in hydrogen, [H][H] 435.4
  formed: O-H in O=C(O)c1ccc2ccc(Cl)cc2n1 472.5, C-H in methane, C 438.0

C=CCC=NCC(C)C + hydrogen bromide, Br -> C=CCC=NCBr + propane, CCC: ΔH 33.5 kJ/mol
  broken: C-C in C=CCC=NCC(C)C 323.5, Br-H in hydrogen bromide, Br 364.7
  formed: C-Br in C=CCC=NCBr 242.9, C-H in propane, CCC 411.8